Tautomers, computed (gas phase, 298.15 K, ±0.6 kcal/mol)

tautomer A	tautomer B	ΔH (A to B) (kcal/mol)	ΔG (A to B) (kcal/mol)	B at equilibrium (%)
O=[N+]([O-])C(O)=C(O)OCCO	O=C(OCCO)C(O)[N+](=O)[O-]	-14.0	-14.7	>99
O=C(OCCO)C(O)=[N+]([O-])O	O=C(OCCO)C(O)[N+](=O)[O-]	-6.5	-7.2	>99
O=C(C(O)OCCO)[N+](=O)[O-]	O=C(OCCO)C(O)[N+](=O)[O-]	-18.1	-17.8	>99
O=C(Br)C(O)OCCc1ccccc1	O=C(OCCc1ccccc1)C(O)Br	-11.5	-11.5	>99
OC(Br)=C(O)OCCc1ccccc1	O=C(OCCc1ccccc1)C(O)Br	-29.5	-30.0	>99
OC(OCCc1ccccc1)=C(O)C(F)(F)F	O=C(OCCc1ccccc1)C(O)C(F)(F)F	-25.6	-25.5	>99
O=C(C(O)OCCc1ccccc1)C(F)(F)F	O=C(OCCc1ccccc1)C(O)C(F)(F)F	-22.0	-20.9	>99
O=CC(O)C(O)OCCc1ccccc1	O=C(OCCc1ccccc1)C(O)CO	-15.5	-16.0	>99
O=C(CO)C(O)OCCc1ccccc1	O=C(OCCc1ccccc1)C(O)CO	-15.1	-15.4	>99
OC=C(O)C(O)OCCc1ccccc1	O=C(OCCc1ccccc1)C(O)CO	-23.3	-22.8	>99
OCC(O)=C(O)OCCc1ccccc1	O=C(OCCc1ccccc1)C(O)CO	-27.7	-27.5	>99
O=C(Cl)C(O)OCCc1ccccc1	O=C(OCCc1ccccc1)C(O)Cl	-11.0	-11.0	>99
OC(Cl)=C(O)OCCc1ccccc1	O=C(OCCc1ccccc1)C(O)Cl	-28.6	-28.6	>99
OC(O)=C(O)OCCc1ccccc1	O=C(OCCc1ccccc1)C(O)O	-28.3	-28.2	>99
O=C(O)C(O)OCCc1ccccc1	O=C(OCCc1ccccc1)C(O)O	-0.7	0.0	50